## Reaction thermochemistry, calculated (isolated molecules, 298.15 K, machine-learned potential, ±0.04 eV)

reaction: type | heat of reaction (eV) | Gibbs energy of reaction (eV)
C=Cc1ccc2cc(C(C)(C)C)oc2c1 + water, O → CC(C)(C)c1cc2ccc(CCO)cc2o1: addition of water to the C=C bond | -0.324 | 0.171
C=Cc1ccc2cc(C(C)(C)C)oc2c1 + bromine, BrBr → CC(C)(C)c1cc2ccc(C(Br)CBr)cc2o1: addition of bromine to the C=C bond | -1.156 | -0.639
C=Cc1ccc2cc(C(C)(C)C)oc2c1 + 1,3-butadiene, C=CC=C → CC(C)(C)c1cc2ccc(C3CC=CCC3)cc2o1: Diels-Alder reaction with 1,3-butadiene | -1.613 | -0.958
C=Cc1ccc2cc(C(C)(C)C)oc2c1 + chlorine, ClCl → C=Cc1ccc2cc(C(C)(C)CCl)oc2c1 + hydrogen chloride, Cl: chlorination of a saturated carbon | -1.220 | -1.187
C=Cc1ccc2cc(C(C)=O)oc2c1 + chlorine, ClCl → C=Cc1ccc2c(Cl)c(C(C)=O)oc2c1 + hydrogen chloride, Cl: chlorination of the aromatic ring | -1.086 | -1.066
C=Cc1ccc2cc(C(C)=O)oc2c1 + chlorine, ClCl → C=Cc1ccc2cc(C(C)=O)oc2c1Cl + hydrogen chloride, Cl: chlorination of the aromatic ring | -1.169 | -1.142
C=Cc1ccc2cc(C(C)=O)oc2c1 + methane, C → C=Cc1ccc2cc(C)oc2c1 + acetaldehyde, CC=O: exchange of groups with methane | 0.346 | 0.252
C=Cc1ccc2cc(C(C)=O)oc2c1 + hydrogen bromide, Br → CC(=O)c1cc2ccc(CCBr)cc2o1: addition of hydrogen bromide to the C=C bond | -0.643 | -0.179
C=Cc1ccc2cc(C(N)=O)oc2c1 + water, O → NC(=O)c1cc2ccc(CCO)cc2o1: addition of water to the C=C bond | -0.320 | 0.174
C=Cc1ccc2cc(C(N)=O)oc2c1 + hydrogen, [H][H] → CCc1ccc2cc(C(N)=O)oc2c1: hydrogenation of the C=C bond | -1.221 | -0.851
C=Cc1ccc2cc(C(N)=O)oc2c1 + hydrogen chloride, Cl → CC(Cl)c1ccc2cc(C(N)=O)oc2c1: addition of hydrogen chloride to the C=C bond | -0.601 | -0.125
C=Cc1ccc2cc(C(N)=O)oc2c1 + 1,3-butadiene, C=CC=C → NC(=O)c1cc2ccc(C3CC=CCC3)cc2o1: Diels-Alder reaction with 1,3-butadiene | -1.624 | -0.973